Bonds broken and formed (computed, isolated molecules, 298.15 K, bond dissociation enthalpies in kJ/mol, ±2 kJ/mol)

CCc1cnc(S)cn1 + bromine (BrBr) -> Sc1cnc(CCBr)cn1 + hydrogen bromide (Br)
Broken: C-H in CCc1cnc(S)cn1 426.9, Br-Br in bromine (BrBr) 192.5
Formed: C-Br in Sc1cnc(CCBr)cn1 301.3, H-Br in hydrogen bromide (Br) 364.7
ΔH = 619.4 - 666.0 = -46.6 kJ/mol

CN(C)c1cnc(C(C)(C)C)cn1 + chloromethane (CCl) -> methane (C) + CN(C)c1ncc(C(C)(C)C)nc1Cl
Broken: H-C in CN(C)c1cnc(C(C)(C)C)cn1 431.5, C-Cl in chloromethane (CCl) 349.7
Formed: H-C in methane (C) 438.0, C-Cl in CN(C)c1ncc(C(C)(C)C)nc1Cl 359.8
ΔH = 781.2 - 797.8 = -16.6 kJ/mol

CN(C)c1cnc(CN)cn1 + hydrogen chloride (Cl) -> NCc1cnc(Cl)cn1 + dimethylamine (CNC)
Broken: C-N in CN(C)c1cnc(CN)cn1 402.8, Cl-H in hydrogen chloride (Cl) 431.1
Formed: C-Cl in NCc1cnc(Cl)cn1 383.8, N-H in dimethylamine (CNC) 392.6
ΔH = 833.9 - 776.4 = 57.5 kJ/mol